**Enthalpies of homolysis of CCCCc1cccc(Cl)c1 (computed, gas phase, 298.15 K, ±2 kJ/mol)**

bond: radicals formed; enthalpy of homolysis (kJ/mol)
- C-C: [CH3] + [CH2]CCc1cccc(Cl)c1; 374.8
- C-C: [CH2]C + [CH2]Cc1cccc(Cl)c1; 373.2
- C-C: [CH2]CC + [CH2]c1cccc(Cl)c1; 324.1
- C-C: [CH2]CCC + Clc1c[c]ccc1; 431.7
- C-Cl: CCCCc1c[c]ccc1 + [Cl]; 405.9
- C-H: [CH2]CCCc1cccc(Cl)c1 + [H]; 423.3
- C-H: C[CH]CCc1cccc(Cl)c1 + [H]; 413.1
- C-H: CC[CH]Cc1cccc(Cl)c1 + [H]; 415.6
- C-H: CCC[CH]c1cccc(Cl)c1 + [H]; 368.5
- C-H: CCCCc1[c]ccc(Cl)c1 + [H]; 473.6
- C-H: CCCCc1c[c]cc(Cl)c1 + [H]; 471.5
- C-H: CCCCc1cc[c]c(Cl)c1 + [H]; 480.1
- C-H: CCCCc1[c]c(Cl)ccc1 + [H]; 478.2